Bond dissociation enthalpies (computed, isolated molecules, 298.15 K, ±0.02 eV)

O=c1ccoc(-c2ccccc2)c1

bond: radicals formed | bond dissociation enthalpy (eV)
C-C: O=c1c[c]occ1 + [c]1ccccc1 (phenyl radical) | 5.191
C-H: O=c1[c]coc(-c2ccccc2)c1 + [H] (hydrogen atom) | 5.059
C-H: O=c1c[c]oc(-c2ccccc2)c1 + [H] (hydrogen atom) | 4.877
C-H: O=c1ccoc(-c2[c]cccc2)c1 + [H] (hydrogen atom) | 4.867
C-H: O=c1ccoc(-c2c[c]ccc2)c1 + [H] (hydrogen atom) | 4.896
C-H: O=c1ccoc(-c2cc[c]cc2)c1 + [H] (hydrogen atom) | 4.897
C-H: O=c1[c]c(-c2ccccc2)occ1 + [H] (hydrogen atom) | 4.995

CN(C=O)CF

C-N: [CH3] (methyl radical) + O=C[N]CF | 4.152
C-N: C[N]CF + [CH]=O (formyl radical) | 4.109
C-N: C[N]C=O + [CH2]F | 4.289
C-F: [CH2]N(C)C=O + [F] (fluorine atom) | 4.732
C-H: [CH2]N(C=O)CF + [H] (hydrogen atom) | 4.141
C-H: CN([C]=O)CF + [H] (hydrogen atom) | 4.108
C-H: CN([CH]F)C=O + [H] (hydrogen atom) | 4.300

Brc1cnccc1C1CC1

C-Br: [Br] (bromine atom) + [c]1cnccc1C1CC1 | 3.504
C-C: Brc1[c]ccnc1 + [CH]1CC1 | 4.943
C-H: Brc1[c]nccc1C1CC1 + [H] (hydrogen atom) | 4.704
C-H: Brc1cn[c]cc1C1CC1 + [H] (hydrogen atom) | 4.684
C-H: Brc1cnc[c]c1C1CC1 + [H] (hydrogen atom) | 4.852
C-H: Brc1cnccc1[C]1CC1 + [H] (hydrogen atom) | 4.247
C-H: Brc1cnccc1C1[CH]C1 + [H] (hydrogen atom) | 4.696

NC(=O)N1CCN(O)CC1

C-N: [NH2] (amino radical) + O=[C]N1CCN(O)CC1 | 4.106
C-N: N[C]=O + ON1CC[N]CC1 | 3.852
N-O: NC(=O)N1CC[N]CC1 + [OH] (hydroxyl radical) | 2.719
N-H: [NH]C(=O)N1CCN(O)CC1 + [H] (hydrogen atom) | 4.621
C-H: NC(=O)N1[CH]CN(O)CC1 + [H] (hydrogen atom) | 4.049
C-H: NC(=O)N1C[CH]N(O)CC1 + [H] (hydrogen atom) | 4.170
O-H: NC(=O)N1CCN([O])CC1 + [H] (hydrogen atom) | 3.275

C=CCNC(=O)NCN

C-C: [CH]=C (vinyl radical) + [CH2]NC(=O)NCN | 4.075
C-N: [CH2]C=C (allyl radical) + [NH]C(=O)NCN | 3.277
C-N: C=CC[NH] + NCN[C]=O | 4.090
C-N: C=CCN[C]=O + [NH]CN | 4.090
C-N: C=CCNC([NH])=O + [CH2]N | 3.781
C-N: [CH2]NC(=O)NCC=C + [NH2] (amino radical) | 3.638
C-H: [CH]=CCNC(=O)NCN + [H] (hydrogen atom) | 4.807
C-H: C=[C]CNC(=O)NCN + [H] (hydrogen atom) | 4.718
C-H: C=C[CH]NC(=O)NCN + [H] (hydrogen atom) | 3.423
N-H: C=CC[N]C(=O)NCN + [H] (hydrogen atom) | 4.419
N-H: C=CCNC(=O)[N]CN + [H] (hydrogen atom) | 4.447
C-H: C=CCNC(=O)N[CH]N + [H] (hydrogen atom) | 4.028
N-H: C=CCNC(=O)NC[NH] + [H] (hydrogen atom) | 4.437